Enthalpies of isomers (computed, isolated molecules, 298.15 K)

C16H18O (±0.3 kcal/mol)

isomer	ΔH relative to the lowest isomer listed (kcal/mol)
C=C[C@@H](OC/C=C\C#CC)c1ccc(C)cc1	0.0
C=C[C@@H](OC/C=C/C#CC)c1ccc(C)cc1	1.3

C9H11NOS (±0.5 kcal/mol)

isomer	ΔH relative to the lowest isomer listed (kcal/mol)
NCc1cccc(C(=O)CS)c1	0.0
N#C[C@@H](CCO)Cc1cccs1	8.6
Nc1cccc(CSCC=O)c1	0.3

C13H13NO4 (±0.8 kcal/mol)

isomer	ΔH relative to the lowest isomer listed (kcal/mol)
CC(=O)CCOC(=O)OCc1ccc(C#N)cc1	42.5
O=[N+]([O-])c1ccc(C[C@@H](CO)c2ccco2)cc1	119.2
O=C(O)C[C@@H]1C(=O)NC(=O)[C@H]1Cc1ccccc1	0.0
O=C1[C@H]([C@@H]2CO2)CC[C@@H]1c1ccc([N+](=O)[O-])cc1	129.8
Nc1ccc(COC(=O)OCc2ccco2)cc1	51.4
O=[N+]([O-])c1ccc([C@@H](CO)Cc2ccco2)cc1	120.1
CC(=O)O[C@@H]1C(=O)NC(=O)[C@H]1c1ccc(C)cc1	12.4
COc1ccc([C@@H](Nc2ccco2)C(=O)O)cc1	60.4